Deprotonation enthalpies (calculated, gas phase, 298.15 K, from a machine-learned potential, ±0.6 kcal/mol)

C=C(C)C=C=CCCC(=O)O

ion formed,atom,deprotonation enthalpy (kcal/mol)
C=C(C)C=C=CCCC(=O)[O-],O,341.8
C=C(C)C=C=CC[CH-]C(=O)O,C,363.5

CNC(=O)C(O)[Si](C)(C)c1c(S(C)(=O)=O)nnc(C=NO)c1Br

ion formed,atom,deprotonation enthalpy (kcal/mol)
CNC(=O)C(O)[Si](C)(C)c1c(S(C)(=O)=O)nnc(C=N[O-])c1Br,O,331.9
[CH2-]S(=O)(=O)c1nnc(C=NO)c(Br)c1[Si](C)(C)C(O)C(=O)NC,C,338.2
C[N-]C(=O)C(O)[Si](C)(C)c1c(S(C)(=O)=O)nnc(C=NO)c1Br,N,343.1
CNC(=O)[C-](O)[Si](C)(C)c1c(S(C)(=O)=O)nnc(C=NO)c1Br,C,356.8

C=CCc1cc(-c2ccc(F)cc2)n[nH]1

ion formed,atom,deprotonation enthalpy (kcal/mol)
C=CCc1cc(-c2ccc(F)cc2)n[n-]1,N,344.0